# Conformers (computed, isolated molecules, atoms numbered as in the SMILES, hydrogens last, ±0.1 kcal/mol)

## O=S(=O)(c1nc2c(s1)CNCC2)c1occ2ccccc12

conformer: shape, energy above the lowest (kcal/mol)
- 1: O1-S2-C4-N5 47°; O1-S2-C13-O14 168°, 0.00
- 2: O1-S2-C4-N5 -46°; O1-S2-C13-O14 -171°, 0.01
- 3: O1-S2-C4-N5 -52°; O1-S2-C13-O14 -171°, 0.06
- 4: O1-S2-C4-N5 178°; O1-S2-C13-O14 36°, 0.45
- 5: O1-S2-C4-N5 -45°; O1-S2-C13-O14 -168°, 0.45

## O=S(=O)(c1nccc2ccccc12)[C@H]1CCN[C@H]2NCC[C@H]21

- 1: O1-S2-C4-N5 -107°; O1-S2-C14-C15 -172°; S2 on C14 equatorial; N19 on C18 equatorial; C21 on C22 axial, 0.00
- 2: O1-S2-C4-N5 -131°; O1-S2-C14-C15 -76°; S2 on C14 equatorial; N19 on C18 equatorial; C21 on C22 axial, 1.01
- 3: O1-S2-C4-N5 -66°; O1-S2-C14-C15 44°; S2 on C14 equatorial; N19 on C18 equatorial; C21 on C22 axial, 3.14
- 4: O1-S2-C4-N5 -107°; O1-S2-C14-C15 54°; S2 on C14 equatorial; N19 on C18 equatorial; C21 on C22 axial, 3.22
- 5: O1-S2-C4-N5 -145°; O1-S2-C14-C15 67°; S2 on C14 equatorial; N19 on C18 equatorial; C21 on C22 axial, 3.41

## O=S(=O)(c1nccc2ccccc12)[C@H]1CCN[C@@H]2NCC[C@H]21

- 1: O1-S2-C4-N5 133°; O1-S2-C14-C15 -50°; S2 on C14 axial; N19 on C18 equatorial; C21 on C22 equatorial, 0.00
- 2: O1-S2-C4-N5 132°; O1-S2-C14-C15 -50°; S2 on C14 axial; N19 on C18 equatorial; C21 on C22 equatorial, 0.06
- 3: O1-S2-C4-N5 -95°; O1-S2-C14-C15 179°; S2 on C14 axial; N19 on C18 equatorial; C21 on C22 equatorial, 0.07
- 4: O1-S2-C4-N5 13°; O1-S2-C14-C15 -60°; S2 on C14 axial; N19 on C18 equatorial; C21 on C22 equatorial, 1.64
- 5: O1-S2-C4-N5 -7°; O1-S2-C14-C15 -89°; S2 on C14 axial; N19 on C18 equatorial; C21 on C22 equatorial, 1.65

## O=S(=O)(c1ncccc1/C=N/O)[C@H]1CCc2cscc2C1

- 1: O1-S2-C4-N5 128°; C8-C9-C10-N11 -2°; C10-N11-O12-H26 -180°; O1-S2-C13-C14 -44°, 0.00
- 2: O1-S2-C4-N5 -128°; C8-C9-C10-N11 9°; C10-N11-O12-H26 -179°; O1-S2-C13-C14 -76°, 0.09
- 3: O1-S2-C4-N5 -122°; C8-C9-C10-N11 3°; C10-N11-O12-H26 -180°; O1-S2-C13-C14 -85°, 1.55

## O=S(=O)(c1nccnn1)[C@H]1CCCc2ccccc2O1

- 1: O1-S2-C4-N5 -100°; O1-S2-C10-C11 69°, 0.00
- 2: O1-S2-C4-N5 -159°; O1-S2-C10-C11 -64°, 1.01
- 3: O1-S2-C4-N5 119°; O1-S2-C10-C11 32°, 1.40
- 4: O1-S2-C4-N5 33°; O1-S2-C10-C11 -65°, 1.85

## O=S(=O)(c1nccnn1)c1ccn[nH]1

- 1: O1-S2-C4-N5 18°; O1-S2-C10-C11 22°, 0.00
- 2: O1-S2-C4-N5 -55°; O1-S2-C10-C11 -163°, 0.37